Reaction thermochemistry, computed (gas phase, 298.15 K, ±0.6 kcal/mol)

| reaction | type | heat of reaction (kcal/mol) |
| --- | --- | --- |
| COC1CCC(N)C1 + Br = COC1CCC(Br)C1 + N | reverse of the exchange of bromine for amino | -5.3 |